## Computed reaction thermochemistry (isolated molecules, 298.15 K, from a machine-learned potential, ±0.5 kcal/mol)

reaction: type | ΔH (kcal/mol) | Gibbs energy of reaction (kcal/mol)
CC(C)(C)N + ClCl ⇌ CC(C)(N)CCl + Cl: chlorination of a saturated carbon | -29.4 | -28.8
CC(C)(C)O + C ⇌ CC + CC(C)O: exchange of groups with methane | 6.9 | 5.7
CC(C)(C)S + C ⇌ CC + CC(C)S: exchange of groups with methane | 5.5 | 4.2
CC(C)(C=O)CBr + CO ⇌ COC(O)C(C)(C)CBr: addition of methanol to the carbonyl group | -12.5 | 0.7
CC(C)(C=O)CC#N + CO ⇌ COC(O)C(C)(C)CC#N: addition of methanol to the carbonyl group | -12.6 | 1.0
CC(C)(C=O)CC(=O)O + [H][H] ⇌ CC(C)(CO)CC(=O)O: hydrogenation of the C=O bond | -18.9 | -9.3